Calculated interaction energies of O=C(Cl)[C@@H]1CO1 and c1cc[nH]c1, C···N (isolated molecules, molecules kept rigid in the shapes that they have in contact, zero with the same shapes far apart, ±0.1 kcal/mol)

distance (Å): interaction energy (kcal/mol)
2.81: -4.5
3.01: -7.2
3.21: -7.8
3.41: -7.5
3.61: -6.7
3.91: -5.4
4.21: -4.2
4.71: -2.7
5.21: -1.8
6.21: -0.8
7.21: -0.4
9.21: -0.1